Effects of one substituent (computed, isolated molecules, 298.15 K, ±3 kJ/mol)

**Condensation of the acid with methylamine with CN**

substituent	molecule	product	reaction enthalpy (kJ/mol)
fluoro	O=C(O)N(F)CCO	CNC(=O)N(F)CCO + O	-43
ethynyl	C#CN(CCO)C(=O)O	C#CN(CCO)C(=O)NC + O	-42
cyclopropyl	O=C(O)N(CCO)C1CC1	CNC(=O)N(CCO)C1CC1 + O	-27
carbamoyl	NC(=O)N(CCO)C(=O)O	CNC(=O)N(CCO)C(N)=O + O	-26
H	O=C(O)NCCO	CNC(=O)NCCO + O	-17
ethyl	CCN(CCO)C(=O)O	CCN(CCO)C(=O)NC + O	-12

substituent	molecule	product	reaction enthalpy (kJ/mol)
4-methoxyphenyl	COc1ccc(NC(C)C(=O)O)cc1	CNC(=O)C(C)Nc1ccc(OC)cc1 + O	-43
2-furyl	CC(Nc1ccco1)C(=O)O	CNC(=O)C(C)Nc1ccco1 + O	-40
4-pyridyl	CC(Nc1ccncc1)C(=O)O	CNC(=O)C(C)Nc1ccncc1 + O	-38
H	CC(N)C(=O)O	CNC(=O)C(C)N + O	-36
methoxycarbonyl	COC(=O)NC(C)C(=O)O	CNC(=O)C(C)NC(=O)OC + O	-35
ethynyl	C#CNC(C)C(=O)O	C#CNC(C)C(=O)NC + O	-34

**Hydrogenation of the C=C bond with [H][H]**

substituent	molecule	product	reaction enthalpy (kJ/mol)
hydroxy	C=CC(O)OC(=O)CCN	CCC(O)OC(=O)CCN	-139
fluoro	C=CC(F)OC(=O)CCN	CCC(F)OC(=O)CCN	-139
phenoxy	C=CC(OC(=O)CCN)Oc1ccccc1	CCC(OC(=O)CCN)Oc1ccccc1	-138
propynyl	C=CC(C#CC)OC(=O)CCN	CC#CC(CC)OC(=O)CCN	-136
4-methylphenyl	C=CC(OC(=O)CCN)c1ccc(C)cc1	CCC(OC(=O)CCN)c1ccc(C)cc1	-134
H	C=CCOC(=O)CCN	CCCOC(=O)CCN	-133
4-nitrophenyl	C=CC(OC(=O)CCN)c1ccc([N+](=O)[O-])cc1	CCC(OC(=O)CCN)c1ccc([N+](=O)[O-])cc1	-133